Reaction thermochemistry (computed, gas phase, 298.15 K, ±2 kJ/mol)

reaction	reaction enthalpy (kJ/mol)
CC(S)CCN + ClCl (chlorine) ⇌ CC(S)CC(N)Cl + Cl (hydrogen chloride)	-153.0
CC(S)CF + C (methane) ⇌ CC(C)S + CF (fluoromethane)	25.4